Calculated bonds broken and formed (gas phase, 298.15 K, bond dissociation enthalpies in kJ/mol, ±3 kJ/mol):

O=C(CCc1ccccc1)c1cccc(Cl)c1 + [H][H] (hydrogen) -> Clc1ccccc1 (chlorobenzene) + O=CCCc1ccccc1; broken C-C in O=C(CCc1ccccc1)c1cccc(Cl)c1 409.8, H-H in [H][H] (hydrogen) 435.4; formed C-H in Clc1ccccc1 (chlorobenzene) 472.2, C-H in O=CCCc1ccccc1 372.7; ΔH 845.2 - 844.9 = 0.3 kJ/mol

O=C(CCc1ccccc1)c1cccc(F)c1 + C (methane) -> CCC(=O)c1cccc(F)c1 + Cc1ccccc1 (toluene); broken C-C in O=C(CCc1ccccc1)c1cccc(F)c1 302.8, C-H in C (methane) 438.0; formed C-C in CCC(=O)c1cccc(F)c1 354.8, C-H in Cc1ccccc1 (toluene) 374.7; ΔH 740.8 - 729.5 = 11.3 kJ/mol

O=C(CCc1ccccc1)c1cccc(S)c1 + C (methane) -> Cc1ccccc1 (toluene) + CCC(=O)c1cccc(S)c1; broken C-C in O=C(CCc1ccccc1)c1cccc(S)c1 433.3, C-H in C (methane) 438.0; formed C-C in Cc1ccccc1 (toluene) 431.1, C-H in CCC(=O)c1cccc(S)c1 425.8; ΔH 871.3 - 856.9 = 14.4 kJ/mol